## Geometry (calculated, gas phase, Å, at the energy minimum)

21
C9H10ClN
H 0.46 3.35 -0.28
C -0.44 -1.41 1.67
C 0.19 2.32 -0.55
H -0.89 2.64 -2.25
C -1.29 0.72 0.75
N -0.05 2.15 -1.99
H -1.73 2.72 0.45
H -1.01 -1.20 2.57
H 0.34 -3.26 2.42
H 1.04 1.68 -0.27
H 0.19 -0.12 -1.40
C 1.00 -1.95 -0.61
C 0.24 -0.79 -0.55
H -2.18 0.61 1.36
C -1.02 1.93 0.25
H 0.71 2.57 -2.51
C -0.48 -0.50 0.62
C 1.05 -2.85 0.44
Cl 1.89 -2.30 -2.06
H 1.65 -3.75 0.36
C 0.32 -2.57 1.59

Structure: NC/C=C\c1cccc(Cl)c1